**Vibrations (calculated, gas phase, harmonic)**

**c1nsnc1OC[C@]12COCC[C@@H]1CCN2, C10H15N3O2S**

Harmonic vibrations (cm^-1): 26, 38, 77, 95, 119, 171, 188, 223, 244, 298, 328, 335, 387, 434, 454, 502, 508, 523, 543, 636, 653, 659, 701, 733, 790, 816, 835, 859, 867, 874, 876, 917, 934, 941, 962, 984, 1006, 1023, 1053, 1056, 1077, 1112, 1146, 1148, 1172, 1199, 1212, 1221, 1229, 1247, 1254, 1285, 1293, 1308, 1320, 1345, 1352, 1377, 1383, 1387, 1402, 1412, 1420, 1441, 1457, 1495, 1502, 1508, 1511, 1513, 1539, 1566, 2985, 3006, 3015, 3026, 3041, 3060, 3069, 3082, 3088, 3113, 3115, 3116, 3128, 3231, 3546
Zero-point energy: 676.6 kJ/mol
Entropy at 298.15 K (vibrations below 60 cm^-1 counted as 60): 489.3 J/(mol K)
Rotational constants (GHz): 0.929, 0.263, 0.245

**c1oc(CN[C@H]2CCNC2)c2c1CC2, C11H16N2O**

Harmonic vibrations (cm^-1): 23, 25, 45, 56, 156, 166, 204, 220, 273, 286, 362, 425, 475, 528, 596, 622, 640, 697, 725, 732, 744, 780, 801, 818, 837, 860, 879, 891, 923, 957, 964, 990, 1013, 1027, 1036, 1044, 1077, 1099, 1102, 1122, 1129, 1156, 1204, 1211, 1222, 1234, 1247, 1256, 1262, 1263, 1301, 1326, 1333, 1338, 1368, 1376, 1381, 1391, 1471, 1476, 1480, 1487, 1488, 1491, 1509, 1516, 1619, 1681, 2994, 3042, 3048, 3055, 3067, 3074, 3079, 3101, 3105, 3109, 3124, 3126, 3139, 3283, 3500, 3504
Zero-point energy: 686.6 kJ/mol
Entropy at 298.15 K (vibrations below 60 cm^-1 counted as 60): 469.5 J/(mol K)
Rotational constants (GHz): 1.496, 0.367, 0.335

**c1oc(/N=N/[C@H]2CCCN2)c2c1SCC2, C10H13N3OS**

Harmonic vibrations (cm^-1): 25, 36, 55, 79, 101, 149, 202, 210, 274, 287, 303, 374, 423, 477, 482, 535, 567, 606, 619, 671, 680, 711, 716, 754, 787, 816, 859, 868, 897, 931, 950, 968, 990, 996, 1009, 1026, 1079, 1113, 1134, 1149, 1153, 1166, 1202, 1219, 1231, 1263, 1264, 1279, 1293, 1301, 1324, 1325, 1341, 1357, 1383, 1392, 1452, 1478, 1488, 1491, 1506, 1514, 1526, 1560, 1649, 3000, 3044, 3070, 3071, 3075, 3079, 3100, 3115, 3119, 3136, 3138, 3294, 3544
Zero-point energy: 597.3 kJ/mol
Entropy at 298.15 K (vibrations below 60 cm^-1 counted as 60): 485.9 J/(mol K)
Rotational constants (GHz): 1.193, 0.269, 0.233

**c1occ2c1CC[C@H](CC1CCC1)C2, C13H18O**

Harmonic vibrations (cm^-1): 38, 52, 89, 100, 155, 181, 250, 267, 280, 308, 365, 427, 447, 456, 519, 608, 632, 637, 675, 734, 747, 775, 790, 796, 830, 865, 903, 908, 915, 934, 938, 962, 979, 1005, 1025, 1070, 1077, 1084, 1121, 1137, 1156, 1168, 1172, 1192, 1199, 1218, 1231, 1249, 1257, 1263, 1267, 1275, 1289, 1295, 1306, 1312, 1331, 1356, 1368, 1382, 1399, 1412, 1416, 1481, 1484, 1486, 1490, 1492, 1500, 1518, 1590, 1654, 2992, 3001, 3010, 3018, 3027, 3037, 3046, 3051, 3058, 3068, 3073, 3078, 3082, 3108, 3113, 3131, 3274, 3278
Zero-point energy: 746.1 kJ/mol
Entropy at 298.15 K (vibrations below 60 cm^-1 counted as 60): 461.4 J/(mol K)
Rotational constants (GHz): 1.700, 0.322, 0.292

**c1occ2c1CCCC2, C8H10O**

Harmonic vibrations (cm^-1): 108, 200, 307, 319, 368, 434, 486, 608, 635, 651, 692, 747, 796, 832, 866, 903, 927, 956, 977, 1070, 1085, 1104, 1162, 1171, 1182, 1192, 1245, 1276, 1298, 1298, 1360, 1372, 1376, 1388, 1414, 1487, 1491, 1496, 1505, 1590, 1655, 3024, 3027, 3030, 3032, 3080, 3082, 3087, 3090, 3275, 3280
Zero-point energy: 430.9 kJ/mol
Entropy at 298.15 K (vibrations below 60 cm^-1 counted as 60): 341.7 J/(mol K)
Rotational constants (GHz): 3.387, 1.479, 1.075

**c1occ2c1COCN2, C6H7NO2**

Harmonic vibrations (cm^-1): 126, 212, 324, 370, 404, 444, 545, 591, 604, 649, 713, 739, 786, 811, 905, 962, 1029, 1045, 1064, 1125, 1138, 1191, 1234, 1253, 1260, 1316, 1327, 1366, 1396, 1448, 1473, 1507, 1526, 1604, 1685, 2939, 3002, 3116, 3128, 3279, 3293, 3582
Zero-point energy: 338.0 kJ/mol
Entropy at 298.15 K (vibrations below 60 cm^-1 counted as 60): 341.3 J/(mol K)
Rotational constants (GHz): 3.685, 1.539, 1.121